Conformers (calculated, gas phase, atoms numbered as in the SMILES, hydrogens last, ±0.004 eV):

C=CO[C@H](/C=C/c1ccc(C#N)cc1)[S@@](C)=O

conformer: shape | relative energy (eV)
1: C1-C2-O3-C4 10°; C2-O3-C4-C5 -87°; O3-C4-C5-C6 0°; C5-C6-C7-C8 8°; O3-C4-S15-C16 62° | 0.000
2: C1-C2-O3-C4 -7°; C2-O3-C4-C5 -157°; O3-C4-C5-C6 4°; C5-C6-C7-C8 11°; O3-C4-S15-C16 64° | 0.002
3: C1-C2-O3-C4 3°; C2-O3-C4-C5 -77°; O3-C4-C5-C6 170°; C5-C6-C7-C8 -160°; O3-C4-S15-C16 68° | 0.009
4: C1-C2-O3-C4 -166°; C2-O3-C4-C5 -161°; O3-C4-C5-C6 3°; C5-C6-C7-C8 5°; O3-C4-S15-C16 62° | 0.021
5: C1-C2-O3-C4 171°; C2-O3-C4-C5 -87°; O3-C4-C5-C6 0°; C5-C6-C7-C8 -1°; O3-C4-S15-C16 63° | 0.051

C=CO[C@H](/C=C\c1ccc(C#N)cc1)[S@@](C)=O

1: C1-C2-O3-C4 3°; C2-O3-C4-C5 -82°; O3-C4-C5-C6 138°; C5-C6-C7-C8 47°; O3-C4-S15-C16 67° | 0.000
2: C1-C2-O3-C4 -4°; C2-O3-C4-C5 -154°; O3-C4-C5-C6 137°; C5-C6-C7-C8 44°; O3-C4-S15-C16 72° | 0.029
3: C1-C2-O3-C4 -173°; C2-O3-C4-C5 -159°; O3-C4-C5-C6 138°; C5-C6-C7-C8 -136°; O3-C4-S15-C16 70° | 0.057
4: C1-C2-O3-C4 2°; C2-O3-C4-C5 -76°; O3-C4-C5-C6 -15°; C5-C6-C7-C8 -49°; O3-C4-S15-C16 -52° | 0.129

C=CC/C=C/N[C@H](Cl)C=C

1: C1-C2-C3-C4 10°; C2-C3-C4-C5 -113°; C4-C5-N6-C7 149°; C5-N6-C7-Cl8 -69°; N6-C7-C9-C10 -13° | 0.000
2: C1-C2-C3-C4 119°; C2-C3-C4-C5 120°; C4-C5-N6-C7 148°; C5-N6-C7-Cl8 -65°; N6-C7-C9-C10 125° | 0.018
3: C1-C2-C3-C4 -119°; C2-C3-C4-C5 -115°; C4-C5-N6-C7 148°; C5-N6-C7-Cl8 -65°; N6-C7-C9-C10 125° | 0.021
4: C1-C2-C3-C4 9°; C2-C3-C4-C5 -113°; C4-C5-N6-C7 148°; C5-N6-C7-Cl8 -65°; N6-C7-C9-C10 125° | 0.025
5: C1-C2-C3-C4 -120°; C2-C3-C4-C5 -118°; C4-C5-N6-C7 -146°; C5-N6-C7-Cl8 64°; N6-C7-C9-C10 -119° | 0.085

C=CC/C=C\N[C@H](Cl)C=C

1: C1-C2-C3-C4 -124°; C2-C3-C4-C5 66°; C4-C5-N6-C7 148°; C5-N6-C7-Cl8 -71°; N6-C7-C9-C10 -11° | 0.000
2: C1-C2-C3-C4 1°; C2-C3-C4-C5 -71°; C4-C5-N6-C7 163°; C5-N6-C7-Cl8 -66°; N6-C7-C9-C10 -127° | 0.001
3: C1-C2-C3-C4 123°; C2-C3-C4-C5 -63°; C4-C5-N6-C7 161°; C5-N6-C7-Cl8 -66°; N6-C7-C9-C10 123° | 0.014
4: C1-C2-C3-C4 -4°; C2-C3-C4-C5 76°; C4-C5-N6-C7 146°; C5-N6-C7-Cl8 -67°; N6-C7-C9-C10 124° | 0.031
5: C1-C2-C3-C4 -118°; C2-C3-C4-C5 -122°; C4-C5-N6-C7 152°; C5-N6-C7-Cl8 -67°; N6-C7-C9-C10 -126° | 0.068

NS(=O)(=O)C1(CNc2cnc(OC(F)(F)F)nc2F)CCCCC1

1: H25-N1-S2-O3 -123°; N1-S2-C5-C6 -60°; S2-C5-C6-N7 -71°; C5-C6-N7-C8 -175°; C6-N7-C8-C9 13°; S2 on C5 equatorial; C6 on C5 axial; hydrogen bond N7-H···O4 2.06 Å | 0.000
2: H25-N1-S2-O3 130°; N1-S2-C5-C6 -56°; S2-C5-C6-N7 -67°; C5-C6-N7-C8 -179°; C6-N7-C8-C9 16°; S2 on C5 axial; C6 on C5 equatorial; hydrogen bond N7-H···O3 2.02 Å | 0.078
3: H25-N1-S2-O3 6°; N1-S2-C5-C6 -61°; S2-C5-C6-N7 -72°; C5-C6-N7-C8 -94°; C6-N7-C8-C9 -29°; S2 on C5 axial; C6 on C5 equatorial; hydrogen bond N7-H···O3 2.08 Å | 0.087
4: H25-N1-S2-O3 130°; N1-S2-C5-C6 53°; S2-C5-C6-N7 63°; C5-C6-N7-C8 -97°; C6-N7-C8-C9 -35°; S2 on C5 equatorial; C6 on C5 axial | 0.120
5: H25-N1-S2-O3 125°; N1-S2-C5-C6 -172°; S2-C5-C6-N7 -74°; C5-C6-N7-C8 91°; C6-N7-C8-C9 22°; S2 on C5 equatorial; C6 on C5 axial | 0.125

CC[C@H](O)/C=C/C(=O)C(F)(F)F

1: C1-C2-C3-O4 -63°; C2-C3-O4-H19 63°; C2-C3-C5-C6 121°; C5-C6-C7-O8 -1°; C6-C7-C9-F10 -61° | 0.000
2: C1-C2-C3-O4 60°; C2-C3-O4-H19 59°; C2-C3-C5-C6 122°; C5-C6-C7-O8 -1°; C6-C7-C9-F10 179° | 0.010
3: C1-C2-C3-O4 -63°; C2-C3-O4-H19 170°; C2-C3-C5-C6 112°; C5-C6-C7-O8 -180°; C6-C7-C9-F10 59° | 0.013
4: C1-C2-C3-O4 -170°; C2-C3-O4-H19 -49°; C2-C3-C5-C6 126°; C5-C6-C7-O8 3°; C6-C7-C9-F10 -58° | 0.035
5: C1-C2-C3-O4 -175°; C2-C3-O4-H19 173°; C2-C3-C5-C6 109°; C5-C6-C7-O8 178°; C6-C7-C9-F10 180° | 0.036